Geometry, computed (gas phase, Å, at the energy minimum):

30
C10H12F3N3O2
C -0.14 3.02 2.83
C -0.86 -2.88 -0.59
O -1.49 1.42 -0.65
C 0.43 -0.53 -1.72
H -0.03 -3.77 -2.39
H 0.72 -0.74 0.41
H -1.55 -1.51 0.94
C -1.24 -1.49 -0.10
C -0.20 1.51 1.30
N 0.75 2.16 3.24
H -2.09 -1.12 -0.68
H -0.97 4.85 2.88
F 1.49 1.57 -1.44
O -0.76 2.72 1.68
N 0.76 -1.87 -2.18
C -0.66 0.89 0.07
F 2.04 0.42 -3.17
N -0.54 4.14 3.46
C -0.36 -2.80 -2.03
C 0.71 1.18 2.26
C -0.09 -0.48 -0.27
F 2.71 -0.20 -1.22
H -1.71 -3.55 -0.52
H -1.17 -2.46 -2.68
H 0.09 4.48 4.17
C 1.67 0.32 -1.90
H 1.35 0.32 2.31
H -0.07 -3.29 0.04
H -0.34 -0.11 -2.37
H 1.56 -2.21 -1.67

Structure: Nc1ncc(C(=O)[C@H]2CCCN[C@@H]2C(F)(F)F)o1

15
C4H5N5O
C -0.48 -1.95 0.55
C -0.11 0.44 -0.40
N -0.67 -3.22 0.99
H 1.55 4.30 -0.74
H -0.55 2.01 -1.86
C 0.06 1.76 -1.00
N -1.01 -0.35 -0.98
H 1.35 0.63 1.18
C 0.63 -0.01 0.71
H -0.30 -3.46 1.89
N -1.22 -1.57 -0.50
H -1.48 -3.71 0.65
O 0.89 3.78 -1.21
N 0.44 -1.22 1.20
N 0.90 2.58 -0.50

Structure: Nc1ncc(/C=N/O)nn1

19
C7H8N2O2
C 0.01 -0.90 0.02
H -1.98 1.66 -0.82
C 1.14 1.23 -0.05
C 2.40 -0.87 0.58
C -2.45 -1.02 -0.52
O 3.49 -0.35 0.75
H 0.02 -1.97 0.20
H -2.91 -1.05 1.37
O -2.85 -1.70 0.66
N 2.24 1.99 0.08
H 3.11 1.56 0.36
H -2.35 -1.80 -1.27
C 1.18 -0.17 0.18
N 0.01 1.85 -0.40
C -1.09 1.11 -0.54
H 2.28 -1.96 0.72
H -3.24 -0.33 -0.86
C -1.17 -0.26 -0.35
H 2.15 2.97 -0.08

Structure: Nc1ncc(CO)cc1C=O